**Heats of reaction (computed, isolated molecules, 298.15 K, from a machine-learned potential, ±0.03 eV)**

reaction	type	reaction enthalpy (eV)
CN(C)c1cscc1F + nitric acid (O[N+](=O)[O-]) -> CN(C)c1c(F)csc1[N+](=O)[O-] + water (O)	nitration of the aromatic ring with nitric acid	-0.994
CN(C)c1cscc1F + nitric acid (O[N+](=O)[O-]) -> CN(C)c1csc([N+](=O)[O-])c1F + water (O)	nitration of the aromatic ring with nitric acid	-0.990
CN(C)c1cscc1N + nitric acid (O[N+](=O)[O-]) -> CN(C)c1csc([N+](=O)[O-])c1N + water (O)	nitration of the aromatic ring with nitric acid	-1.442
CN(C)c1cscc1N + chlorine (ClCl) -> CN(C)c1csc(Cl)c1N + hydrogen chloride (Cl)	chlorination of the aromatic ring	-1.178
COc1cscc1Br + chlorine (ClCl) -> ClCOc1cscc1Br + hydrogen chloride (Cl)	chlorination of a saturated carbon	-1.250
COc1cscc1Br + nitric acid (O[N+](=O)[O-]) -> COc1csc([N+](=O)[O-])c1Br + water (O)	nitration of the aromatic ring with nitric acid	-0.973
COc1cscc1C=O + hydrogen ([H][H]) -> COc1cscc1CO	hydrogenation of the C=O bond	-0.681
COc1cscc1C=O + methanol (CO) -> COc1cscc1C(O)OC	addition of methanol to the carbonyl group	-0.381
COc1cscc1Cl + nitric acid (O[N+](=O)[O-]) -> COc1csc([N+](=O)[O-])c1Cl + water (O)	nitration of the aromatic ring with nitric acid	-0.972
COc1cscc1Cl + chlorine (ClCl) -> COc1c(Cl)csc1Cl + hydrogen chloride (Cl)	chlorination of the aromatic ring	-0.965
COc1cscc1N + chlorine (ClCl) -> COc1c(N)csc1Cl + hydrogen chloride (Cl)	chlorination of the aromatic ring	-0.996
COc1cscc1N + nitric acid (O[N+](=O)[O-]) -> COc1csc([N+](=O)[O-])c1N + water (O)	nitration of the aromatic ring with nitric acid	-1.442
COc1cscc1OC + nitric acid (O[N+](=O)[O-]) -> COc1csc([N+](=O)[O-])c1OC + water (O)	nitration of the aromatic ring with nitric acid	-0.976
COc1cscc1OC + chlorine (ClCl) -> COc1cscc1OCCl + hydrogen chloride (Cl)	chlorination of a saturated carbon	-1.298
COc1cscc1S + nitric acid (O[N+](=O)[O-]) -> COc1csc([N+](=O)[O-])c1S + water (O)	nitration of the aromatic ring with nitric acid	-1.175
COc1cscc1S + nitric acid (O[N+](=O)[O-]) -> COc1c(S)csc1[N+](=O)[O-] + water (O)	nitration of the aromatic ring with nitric acid	-0.952